## Conformers (computed, gas phase, atoms numbered as in the SMILES, hydrogens last, ±0.1 kcal/mol)

### COc1ccccc1OCCNO

conformer	shape	ΔE (kcal/mol)
1	C1-O2-C3-C4 3°; C7-C8-O9-C10 -89°; C8-O9-C10-C11 -154°; O9-C10-C11-N12 74°; C10-C11-N12-O13 -83°	0.00
2	C1-O2-C3-C4 0°; C7-C8-O9-C10 0°; C8-O9-C10-C11 -178°; O9-C10-C11-N12 -177°; C10-C11-N12-O13 -78°	0.36
3	C1-O2-C3-C4 -105°; C7-C8-O9-C10 -41°; C8-O9-C10-C11 -143°; O9-C10-C11-N12 62°; C10-C11-N12-O13 -90°	0.62
4	C1-O2-C3-C4 -1°; C7-C8-O9-C10 127°; C8-O9-C10-C11 -147°; O9-C10-C11-N12 -63°; C10-C11-N12-O13 169°	1.01
5	C1-O2-C3-C4 -1°; C7-C8-O9-C10 -109°; C8-O9-C10-C11 -168°; O9-C10-C11-N12 -175°; C10-C11-N12-O13 -78°	1.56

### COC(=O)C[C@H](C)CO

conformer	shape	ΔE (kcal/mol)
1	C1-O2-C3-O4 0°; O2-C3-C5-C6 96°; C3-C5-C6-C7 173°; C5-C6-C8-O9 50°; C6-C8-O9-H21 -81°; hydrogen bond O9-H···O4 2.16 Å	0.00
2	C1-O2-C3-O4 -1°; O2-C3-C5-C6 -168°; C3-C5-C6-C7 -160°; C5-C6-C8-O9 -49°; C6-C8-O9-H21 -43°; hydrogen bond O9-H···O4 2.17 Å	0.30
3	C1-O2-C3-O4 -1°; O2-C3-C5-C6 -94°; C3-C5-C6-C7 177°; C5-C6-C8-O9 55°; C6-C8-O9-H21 -78°	0.85
4	C1-O2-C3-O4 1°; O2-C3-C5-C6 -167°; C3-C5-C6-C7 -171°; C5-C6-C8-O9 60°; C6-C8-O9-H21 -177°	1.42
5	C1-O2-C3-O4 -2°; O2-C3-C5-C6 157°; C3-C5-C6-C7 -69°; C5-C6-C8-O9 -178°; C6-C8-O9-H21 63°	2.06

### COc1ccc(C=C=CCC(C)=O)cc1

conformer	shape	ΔE (kcal/mol)
1	C1-O2-C3-C4 0°; C5-C6-C7-C8 172°; C8-C9-C10-C11 107°; C9-C10-C11-C12 -88°	0.00
2	C1-O2-C3-C4 -1°; C5-C6-C7-C8 10°; C8-C9-C10-C11 -105°; C9-C10-C11-C12 86°	0.13
3	C1-O2-C3-C4 0°; C5-C6-C7-C8 -177°; C8-C9-C10-C11 -126°; C9-C10-C11-C12 170°	0.17
4	C1-O2-C3-C4 179°; C5-C6-C7-C8 0°; C8-C9-C10-C11 -129°; C9-C10-C11-C12 168°	0.18
5	C1-O2-C3-C4 -180°; C5-C6-C7-C8 -1°; C8-C9-C10-C11 132°; C9-C10-C11-C12 -169°	0.20

### O=C(COc1ccccc1)OO

conformer	shape	ΔE (kcal/mol)
1	O1-C2-C3-O4 -24°; C2-C3-O4-C5 -71°; C3-O4-C5-C6 -2°; O1-C2-O11-O12 -2°; C2-O11-O12-H20 3°; hydrogen bond O12-H···O1 1.86 Å	0.00
2	O1-C2-C3-O4 158°; C2-C3-O4-C5 -71°; C3-O4-C5-C6 -180°; O1-C2-O11-O12 -1°; C2-O11-O12-H20 1°; hydrogen bond O12-H···O1 1.85 Å	0.06
3	O1-C2-C3-O4 -175°; C2-C3-O4-C5 179°; C3-O4-C5-C6 0°; O1-C2-O11-O12 0°; C2-O11-O12-H20 0°; hydrogen bond O12-H···O1 1.84 Å	0.82
4	O1-C2-C3-O4 -2°; C2-C3-O4-C5 -180°; C3-O4-C5-C6 0°; O1-C2-O11-O12 0°; C2-O11-O12-H20 0°; hydrogen bond O12-H···O1 1.86 Å	1.04
5	O1-C2-C3-O4 -17°; C2-C3-O4-C5 -74°; C3-O4-C5-C6 -70°; O1-C2-O11-O12 -2°; C2-O11-O12-H20 3°; hydrogen bond O12-H···O1 1.86 Å	1.65

### O=C(O)[C@]1(/N=C\c2cnoc2)CCCCCS1

conformer	shape	ΔE (kcal/mol)
1	O1-C2-O3-H18 -172°; O1-C2-C4-N5 163°; C2-C4-N5-C6 -174°; N5-C6-C7-C8 -20°; hydrogen bond O3-H···N5 1.85 Å	0.00
2	O1-C2-O3-H18 -174°; O1-C2-C4-N5 167°; C2-C4-N5-C6 -177°; N5-C6-C7-C8 -20°; hydrogen bond O3-H···N5 1.83 Å	0.25
3	O1-C2-O3-H18 0°; O1-C2-C4-N5 -146°; C2-C4-N5-C6 49°; N5-C6-C7-C8 12°	1.26
4	O1-C2-O3-H18 0°; O1-C2-C4-N5 -140°; C2-C4-N5-C6 45°; N5-C6-C7-C8 -160°	1.34
5	O1-C2-O3-H18 3°; O1-C2-C4-N5 158°; C2-C4-N5-C6 -56°; N5-C6-C7-C8 -4°	1.83

### CSC[C@H](OC(C)=O)N(C)C

conformer	shape	ΔE (kcal/mol)
1	C1-S2-C3-C4 -66°; S2-C3-C4-O5 -61°; C3-C4-O5-C6 110°; C4-O5-C6-C7 -174°; C3-C4-N9-C10 -171°	0.00
2	C1-S2-C3-C4 164°; S2-C3-C4-O5 173°; C3-C4-O5-C6 85°; C4-O5-C6-C7 177°; C3-C4-N9-C10 -173°	1.28
3	C1-S2-C3-C4 55°; S2-C3-C4-O5 173°; C3-C4-O5-C6 89°; C4-O5-C6-C7 178°; C3-C4-N9-C10 54°	1.52
4	C1-S2-C3-C4 -64°; S2-C3-C4-O5 -62°; C3-C4-O5-C6 112°; C4-O5-C6-C7 -178°; C3-C4-N9-C10 -79°	3.30
5	C1-S2-C3-C4 -91°; S2-C3-C4-O5 41°; C3-C4-O5-C6 81°; C4-O5-C6-C7 175°; C3-C4-N9-C10 -172°	3.44